Bond dissociation enthalpies (computed, gas phase, 298.15 K, machine-learned potential, ±0.5 kcal/mol)

Clc1cnc[nH]1:

bond: radicals formed, bond dissociation enthalpy (kcal/mol)
- C-H: Clc1[c]nc[nH]1 + [H] (hydrogen atom), 118.8
- C-H: Clc1cn[c][nH]1 + [H] (hydrogen atom), 116.6
- C-Cl: [Cl] (chlorine atom) + [c]1cnc[nH]1, 100.9
- N-H: ClC1=CN=C[N]1 + [H] (hydrogen atom), 91.1

FC(F)(F)c1ccc(-c2cnc[nH]2)cc1:

- C-C: FC(F)(F)c1cc[c]cc1 + [c]1cnc[nH]1, 126.6
- C-F: [F] (fluorine atom) + F[C](F)c1ccc(-c2cnc[nH]2)cc1, 117.9
- C-H: FC(F)(F)c1ccc(-c2[c]nc[nH]2)cc1 + [H] (hydrogen atom), 117.0
- C-H: FC(F)(F)c1ccc(-c2cn[c][nH]2)cc1 + [H] (hydrogen atom), 117.0
- C-H: FC(F)(F)c1[c]cc(-c2cnc[nH]2)cc1 + [H] (hydrogen atom), 114.3
- C-H: FC(F)(F)c1c[c]c(-c2cnc[nH]2)cc1 + [H] (hydrogen atom), 113.7
- C-C: F[C](F)F + [c]1ccc(-c2cnc[nH]2)cc1, 110.8
- N-H: FC(F)(F)c1ccc(C2=CN=C[N]2)cc1 + [H] (hydrogen atom), 90.5

FC(F)c1cnc[nH]1:

- C-H: FC(F)c1[c]nc[nH]1 + [H] (hydrogen atom), 117.6
- C-H: FC(F)c1cn[c][nH]1 + [H] (hydrogen atom), 117.3
- C-C: F[CH]F + [c]1cnc[nH]1, 113.7
- C-F: [F] (fluorine atom) + F[CH]c1cnc[nH]1, 108.0
- N-H: FC(F)C1=CN=C[N]1 + [H] (hydrogen atom), 100.6
- C-H: F[C](F)c1cnc[nH]1 + [H] (hydrogen atom), 96.0

Fc1ccc(-c2cnc[nH]2)cc1:

- C-C: Fc1cc[c]cc1 + [c]1cnc[nH]1, 126.8
- C-F: [F] (fluorine atom) + [c]1ccc(-c2cnc[nH]2)cc1, 126.5
- C-H: Fc1ccc(-c2[c]nc[nH]2)cc1 + [H] (hydrogen atom), 117.1
- C-H: Fc1ccc(-c2cn[c][nH]2)cc1 + [H] (hydrogen atom), 116.8
- C-H: Fc1[c]cc(-c2cnc[nH]2)cc1 + [H] (hydrogen atom), 115.3
- C-H: Fc1c[c]c(-c2cnc[nH]2)cc1 + [H] (hydrogen atom), 112.0
- N-H: Fc1ccc(C2=CN=C[N]2)cc1 + [H] (hydrogen atom), 89.0